# Enthalpies of isomers of C5H6F2O2S (calculated, gas phase, 298.15 K, ±0.02 eV)

{"isomer": "O=CCSC(=O)CC(F)F", "relative_enthalpy_ev": 0.000}
{"isomer": "O=CCOC(=S)CC(F)F", "relative_enthalpy_ev": 0.625}
{"isomer": "O=C(CS)C(=O)CC(F)F", "relative_enthalpy_ev": 0.169}
{"isomer": "CSC(=O)CC(=O)C(F)F", "relative_enthalpy_ev": 0.032}
{"isomer": "COC(=O)[C@H]1S[C@@H]1C(F)F", "relative_enthalpy_ev": 0.210}